Calculated effects of one substituent (gas phase, 298.15 K, from a machine-learned potential, ±1.9 kJ/mol):

Bond dissociation enthalpy:

| substituent | molecule | product | bond dissociation enthalpy (kJ/mol) |
| --- | --- | --- | --- |
| 4-nitrophenyl | NC(O)Cc1ccc([N+](=O)[O-])cc1 | NC(O)[CH]c1ccc([N+](=O)[O-])cc1 + [H] | 375 |
| 4-aminophenyl | Nc1ccc(CC(N)O)cc1 | Nc1ccc([CH]C(N)O)cc1 + [H] | 375 |
| 4-methylphenyl | Cc1ccc(CC(N)O)cc1 | Cc1ccc([CH]C(N)O)cc1 + [H] | 382 |
| dimethylamino | CN(C)CC(N)O | CN(C)[CH]C(N)O + [H] | 394 |
| acetamido | CC(=O)NCC(N)O | CC(=O)N[CH]C(N)O + [H] | 400 |
| dimethylphosphino | CP(C)CC(N)O | CP(C)[CH]C(N)O + [H] | 406 |
| carbamoyl | NC(=O)CC(N)O | NC(=O)[CH]C(N)O + [H] | 406 |
| carboxy | NC(O)CC(=O)O | NC(O)[CH]C(=O)O + [H] | 406 |
| carboxymethyl | NC(O)CCC(=O)O | NC(O)[CH]CC(=O)O + [H] | 418 |
| benzyl | NC(O)CCc1ccccc1 | NC(O)[CH]Cc1ccccc1 + [H] | 420 |
| propargyl | C#CCCC(N)O | C#CC[CH]C(N)O + [H] | 423 |
| bromo | NC(O)CBr | NC(O)[CH]Br + [H] | 425 |

Deprotonation enthalpy:

| substituent | molecule | product | deprotonation enthalpy (kJ/mol) |
| --- | --- | --- | --- |
| fluoro | C#CNC(=O)NF | C#CNC(=O)[N-]F | 1386 |
| acetoxy | C#CNC(=O)NOC(C)=O | C#CNC(=O)[N-]OC(C)=O | 1401 |
| 4-methylphenyl | C#CNC(=O)Nc1ccc(C)cc1 | C#CNC(=O)[N-]c1ccc(C)cc1 | 1434 |
| trimethylsilyl | C#CNC(=O)N[Si](C)(C)C | C#CNC(=O)[N-][Si](C)(C)C | 1465 |
| dimethylamino | C#CNC(=O)NN(C)C | C#CNC(=O)[N-]N(C)C | 1469 |
| H | C#CNC(N)=O | C#CNC([NH-])=O | 1485 |

Proton affinity:

| substituent | molecule | product | proton affinity (kJ/mol) |
| --- | --- | --- | --- |
| trifluoromethyl | O=C1CCCCN1C(F)(F)F | [OH+]=C1CCCCN1C(F)(F)F | 864 |
| carboxy | O=C(O)N1CCCCC1=O | O=C(O)N1CCCCC1=[OH+] | 878 |
| methylsulfonyl | CS(=O)(=O)N1CCCCC1=O | CS(=O)(=O)N1CCCCC1=[OH+] | 888 |
| hydroxy | O=C1CCCCN1O | ON1CCCCC1=[OH+] | 894 |
| ethynyl | C#CN1CCCCC1=O | C#CN1CCCCC1=[OH+] | 899 |
| acetyl | CC(=O)N1CCCCC1=O | CC(=O)N1CCCCC1=[OH+] | 906 |
| vinyl | C=CN1CCCCC1=O | C=CN1CCCCC1=[OH+] | 907 |
| acetoxy | CC(=O)ON1CCCCC1=O | CC(=O)ON1CCCCC1=[OH+] | 908 |
| mercapto | O=C1CCCCN1S | [OH+]=C1CCCCN1S | 911 |
| methyl | CN1CCCCC1=O | CN1CCCCC1=[OH+] | 929 |
| methoxycarbonyl | COC(=O)N1CCCCC1=O | COC(=O)N1CCCCC1=[OH+] | 933 |
| ethyl | CCN1CCCCC1=O | CCN1CCCCC1=[OH+] | 935 |